## Calculated electron affinities of radicals (isolated molecules, 298.15 K, from a machine-learned potential, ±0.5 kcal/mol)

radical: anion; electron affinity (kcal/mol)
- O=C(O)[C]1CCCC(S)C1: O=C(O)[C-]1CCCC(S)C1; 42.1
- CC#CC[C](SC)C(=O)O: CC#CC[C-](SC)C(=O)O; 46.5
- C=NOC(=O)[CH]OC(C)=O: C=NOC(=O)[CH-]OC(C)=O; 48.2
- [CH2]C(=O)OCC(=O)ON=C: C=NOC(=O)COC([CH2-])=O; 50.1
- O=C(O)C1CCCC([S])C1: O=C(O)C1CCCC([S-])C1; 53.3
- [O]CCOC(=O)OCF: O=C(OCF)OCC[O-]; 53.7
- COC(=O)[C](O)C(=O)OC[N+](=O)[O-]: COC(=O)[C-](O)C(=O)OC[N+](=O)[O-]; 60.7
- COC(=O)C([O])C(=O)OC[N+](=O)[O-]: COC(=O)C([O-])C(=O)OC[N+](=O)[O-]; 73.9
- [O]C(Cn1ncnn1)c1cccnc1CCO: [O-]C(Cn1ncnn1)c1cccnc1CCO; 74.3
- [O]C(c1ncon1)c1cc(OC(F)(F)F)ccc1C(F)F: [O-]C(c1ncon1)c1cc(OC(F)(F)F)ccc1C(F)F; 77.0
- CC#CCC(SC)C([O])=O: CC#CCC(SC)C(=O)[O-]; 81.0
- [O]C(=O)C1CCCC(S)C1: O=C([O-])C1CCCC(S)C1; 84.1